Reaction energies (computed, isolated molecules, 298.15 K, from a machine-learned potential, ±0.03 eV)

reaction	type	heat of reaction (eV)	ΔG (eV)
NC1CNc2nnoc21 + ClCl → NC1(Cl)CNc2nnoc21 + Cl	chlorination of a saturated carbon	-1.360	-1.331